# Electron affinities of radicals (calculated, isolated molecules, 298.15 K, machine-learned potential, ±2 kJ/mol)

radical: anion; electron affinity (kJ/mol)
[NH]CC1CCCC(C(=O)O)N1: [NH-]CC1CCCC(C(=O)O)N1; 150
NCC1CCCC(C([O])=O)N1: NCC1CCCC(C(=O)[O-])N1; 349
NCC1CCCC(C(=O)O)[N]1: NCC1CCCC(C(=O)O)[N-]1; 220
[NH]CC1CCCC(C(F)(F)F)N1: [NH-]CC1CCCC(C(F)(F)F)N1; 121
NCC1CCCC(C(F)(F)F)[N]1: NCC1CCCC(C(F)(F)F)[N-]1; 158
[NH]CC1CCCC(C=O)N1: [NH-]CC1CCCC(C=O)N1; 116
NCC1CCCC(C=O)[N]1: NCC1CCCC(C=O)[N-]1; 156
[NH]CC1CCCC(Cc2ccccc2)N1: [NH-]CC1CCCC(Cc2ccccc2)N1; 103
NCC1CCCC(Cc2ccccc2)[N]1: NCC1CCCC(Cc2ccccc2)[N-]1; 127
[NH]CC1CCCC(N)N1: [NH-]CC1CCCC(N)N1; 107
[NH]C1CCCC(CN)N1: [NH-]C1CCCC(CN)N1; 111
NCC1CCCC(N)[N]1: NCC1CCCC(N)[N-]1; 120
[NH]CC1CCCC([N+](=O)[O-])N1: [NH-]CC1CCCC([N+](=O)[O-])N1; 132
[NH]CC1CCCC(c2ccccc2)N1: [NH-]CC1CCCC(c2ccccc2)N1; 102
NCC1CCCC(c2ccccc2)[N]1: NCC1CCCC(c2ccccc2)[N-]1; 133